Calculated tautomeric equilibria (isolated molecules, 298.15 K, from a machine-learned potential, ±0.5 kcal/mol)

tautomer A	tautomer B	ΔH (A to B) (kcal/mol)	ΔG (A to B) (kcal/mol)
CC(=O)COC(=O)C(N)C(=O)O	C=C(O)COC(=O)C(=N)C(O)O	31.8	32.1
CC(=O)COC(=O)C(N)C(=O)O	CC(=O)COC(=O)C(=N)C(O)O	22.0	21.9
CC(=O)COC(=O)C(N)C(=O)O	CC(O)=COC(=O)C(N)=C(O)O	19.3	19.6
CC(=O)COC(=O)C(N)C(=O)O	CC(O)=COC(O)=C(N)C(=O)O	21.1	21.9
CC(=O)COC(=O)C(N)C(C)C	CC(O)=COC(=O)C(N)C(C)C	10.9	11.0
CC(=O)COC(=O)C(N)C(C)C	C=C(O)COC(=O)C(N)C(C)C	10.9	12.1
CC(=O)COC(=O)C(N)C(C)C	C=C(O)COC(O)=C(N)C(C)C	33.9	34.7
CC(=O)COC(=O)C(N)C(C)C	CC(O)=COC(O)C(=N)C(C)C	27.1	28.3
CC(=O)COC(=O)C(N)C(N)=O	C=C(O)COC(=O)C(N)C(N)=O	13.0	13.2
CC(=O)COC(=O)C(N)C(N)=O	CC(=O)COC(O)=C(N)C(N)=O	10.2	10.2
CC(=O)COC(=O)C(N)C(N)=O	CC(=O)COC(=O)C(=N)C(N)O	24.7	24.2
CC(=O)COC(=O)C(N)C(N)=O	C=C(O)COC(O)C(=N)C(=N)O	40.0	41.5
CC(=O)COC(=O)C(N)C=O	CC(O)=COC(=O)C(=N)CO	14.5	14.8
CC(=O)COC(=O)C(N)C=O	C=C(O)COC(O)C(=N)C=O	31.3	32.4
CC(=O)COC(=O)C(N)C=O	CC(=O)COC(=O)C(=N)CO	3.2	3.5
CC(=O)COC(=O)C(N)C=O	CC(O)=COC(O)C(=N)C=O	28.0	29.1